Reaction energies, computed (isolated molecules, 298.15 K, machine-learned potential, ±0.7 kcal/mol)

reaction,type,heat of reaction (kcal/mol)
C#CCC(=O)CC(O)CC#C → C#CCC(=O)CC(=O)CC#C + [H][H] (hydrogen),loss of hydrogen from the alcohol,17.9
C#CCC(O)CC(=O)CC1CO1 + O (water) → C#CCC(O)CC(O)(O)CC1CO1,hydration of the carbonyl group,-5.6
C#CCC(O)CC(=O)COC(C)=O → C#CCC=CC(=O)COC(C)=O + O (water),loss of water,13.4
C#CCC(O)CC(=O)Cc1cccs1 → C#CCC=CC(=O)Cc1cccs1 + O (water),loss of water,11.8
C#CCC(O)CC(C)=O → C#CCC(=O)CC(C)=O + [H][H] (hydrogen),loss of hydrogen from the alcohol,18.9
C#CCCC(=O)CC(O)C#N → C#CCCC(=O)CC(=O)C#N + [H][H] (hydrogen),loss of hydrogen from the alcohol,23.4
C=C(C)C(O)CC(=O)Cc1ccc(C#N)cc1 + ClCl (chlorine) → C=C(C)C(O)C(Cl)C(=O)Cc1ccc(C#N)cc1 + Cl (hydrogen chloride),chlorination of a saturated carbon,-26.6
C=C(C)C(O)CC(C)=O + Br (hydrogen bromide) → CC(=O)CC(O)C(C)CBr,addition of hydrogen bromide to the C=C bond,-16.6